Bond dissociation enthalpies (calculated, isolated molecules, 298.15 K, some bonds left out, ±0.5 kcal/mol):

O=CC=CO[N+](=O)[O-]

bond: radicals formed | bond dissociation enthalpy (kcal/mol)
- C-C: formyl radical, [CH]=O + [CH]=CO[N+](=O)[O-] | 99.8
- C-O: [CH]=CC=O + [O][N+](=O)[O-] | 93.1
- C-H: O=[C]C=CO[N+](=O)[O-] + hydrogen atom, [H] | 90.2
- C-H: O=C[C]=CO[N+](=O)[O-] + hydrogen atom, [H] | 115.9
- N-O: [O]C=CC=O + O=[N+][O-] | 15.8

O=CC=CP(=O)(O)O

- C-C: formyl radical, [CH]=O + [CH]=CP(=O)(O)O | 94.7
- C-P: [CH]=CC=O + O=[P](O)O | 100.5
- O-P: O=CC=C[P](=O)O + hydroxyl radical, [OH] | 120.5
- C-H: O=[C]C=CP(=O)(O)O + hydrogen atom, [H] | 91.0
- C-H: O=C[C]=CP(=O)(O)O + hydrogen atom, [H] | 108.5
- C-H: O=CC=[C]P(=O)(O)O + hydrogen atom, [H] | 107.0
- O-H: [O]P(=O)(O)C=CC=O + hydrogen atom, [H] | 115.5